Calculated conformers (gas phase, atoms numbered as in the SMILES, hydrogens last, ±0.1 kcal/mol)

CC(=O)OC[C@@H](C#N)CO

conformer  shape                                                                                                                         ΔE (kcal/mol)
1          C1-C2-O4-C5 -179°; C2-O4-C5-C6 -95°; O4-C5-C6-C7 -58°; C5-C6-C9-O10 59°; C6-C9-O10-H19 -82°; hydrogen bond O10-H···O3 1.96 Å  0.00
2          C1-C2-O4-C5 -179°; C2-O4-C5-C6 77°; O4-C5-C6-C7 56°; C5-C6-C9-O10 -61°; C6-C9-O10-H19 -70°                                    2.36
3          C1-C2-O4-C5 -179°; C2-O4-C5-C6 179°; O4-C5-C6-C7 174°; C5-C6-C9-O10 -60°; C6-C9-O10-H19 -71°                                  3.09
4          C1-C2-O4-C5 176°; C2-O4-C5-C6 100°; O4-C5-C6-C7 153°; C5-C6-C9-O10 68°; C6-C9-O10-H19 -82°; hydrogen bond O10-H···O3 1.96 Å   3.17
5          C1-C2-O4-C5 -180°; C2-O4-C5-C6 80°; O4-C5-C6-C7 61°; C5-C6-C9-O10 180°; C6-C9-O10-H19 66°                                     3.37

CN[C@@]12CNCC[C@@]1(O)[C@@H](F)C[C@H](OCN)C2

conformer  shape                                                                                                                                                                                                                                                                                                ΔE (kcal/mol)
1          C1-N2-C3-C4 76°; C7-C8-O9-H29 35°; C12-C13-O14-C15 161°; C13-O14-C15-N16 -175°; O14-C15-N16-H36 57°; N2 on C3 axial; C17 on C3 equatorial; O9 on C8 axial; C10 on C8 equatorial; N2 on C3 axial; C4 on C3 equatorial; C7 on C8 equatorial; O9 on C8 axial; F11 on C10 axial; O14 on C13 equatorial   0.00
2          C1-N2-C3-C4 77°; C7-C8-O9-H29 -33°; C12-C13-O14-C15 154°; C13-O14-C15-N16 -78°; O14-C15-N16-H36 -54°; N2 on C3 axial; C17 on C3 equatorial; O9 on C8 axial; C10 on C8 equatorial; N2 on C3 axial; C4 on C3 equatorial; C7 on C8 equatorial; O9 on C8 axial; F11 on C10 axial; O14 on C13 equatorial  0.20
3          C1-N2-C3-C4 77°; C7-C8-O9-H29 36°; C12-C13-O14-C15 113°; C13-O14-C15-N16 67°; O14-C15-N16-H36 -163°; N2 on C3 axial; C17 on C3 equatorial; O9 on C8 axial; C10 on C8 equatorial; N2 on C3 axial; C4 on C3 equatorial; C7 on C8 equatorial; O9 on C8 axial; F11 on C10 axial; O14 on C13 equatorial   1.65
4          C1-N2-C3-C4 71°; C7-C8-O9-H29 47°; C12-C13-O14-C15 159°; C13-O14-C15-N16 -177°; O14-C15-N16-H36 58°; N2 on C3 axial; C17 on C3 equatorial; O9 on C8 axial; C10 on C8 equatorial; N2 on C3 axial; C4 on C3 equatorial; C7 on C8 equatorial; O9 on C8 axial; F11 on C10 axial; O14 on C13 equatorial   1.96
5          C1-N2-C3-C4 69°; C7-C8-O9-H29 -177°; C12-C13-O14-C15 153°; C13-O14-C15-N16 -77°; O14-C15-N16-H36 67°; N2 on C3 axial; C17 on C3 equatorial; O9 on C8 axial; C10 on C8 equatorial; N2 on C3 axial; C4 on C3 equatorial; C7 on C8 equatorial; O9 on C8 axial; F11 on C10 axial; O14 on C13 equatorial  2.28

CN[C@@]12CNCC[C@@]1(O)[C@H](F)C[C@H](OCN)C2

conformer  shape                                                                                                                                                                                                                                                                                                    ΔE (kcal/mol)
1          C1-N2-C3-C4 74°; C7-C8-O9-H29 66°; C12-C13-O14-C15 87°; C13-O14-C15-N16 68°; O14-C15-N16-H36 -161°; N2 on C3 axial; C17 on C3 equatorial; O9 on C8 axial; C10 on C8 equatorial; N2 on C3 axial; C4 on C3 equatorial; C7 on C8 equatorial; O9 on C8 axial; F11 on C10 equatorial; O14 on C13 equatorial   0.00
2          C1-N2-C3-C4 44°; C7-C8-O9-H29 67°; C12-C13-O14-C15 164°; C13-O14-C15-N16 -172°; O14-C15-N16-H36 57°; N2 on C3 axial; C17 on C3 equatorial; O9 on C8 axial; C10 on C8 equatorial; N2 on C3 axial; C4 on C3 equatorial; C7 on C8 equatorial; O9 on C8 axial; F11 on C10 equatorial; O14 on C13 equatorial  0.31
3          C1-N2-C3-C4 73°; C7-C8-O9-H29 65°; C12-C13-O14-C15 -74°; C13-O14-C15-N16 170°; O14-C15-N16-H36 59°; N2 on C3 axial; C17 on C3 equatorial; O9 on C8 axial; C10 on C8 equatorial; N2 on C3 axial; C4 on C3 equatorial; C7 on C8 equatorial; O9 on C8 axial; F11 on C10 equatorial; O14 on C13 equatorial   0.59
4          C1-N2-C3-C4 -23°; C7-C8-O9-H29 68°; C12-C13-O14-C15 150°; C13-O14-C15-N16 -79°; O14-C15-N16-H36 66°; N2 on C3 axial; C17 on C3 equatorial; O9 on C8 axial; C10 on C8 equatorial; N2 on C3 axial; C4 on C3 equatorial; C7 on C8 equatorial; O9 on C8 axial; F11 on C10 equatorial; O14 on C13 equatorial  2.32
5          C1-N2-C3-C4 73°; C7-C8-O9-H29 66°; C12-C13-O14-C15 -54°; C13-O14-C15-N16 92°; O14-C15-N16-H36 -170°; N2 on C3 axial; C17 on C3 equatorial; O9 on C8 axial; C10 on C8 equatorial; N2 on C3 axial; C4 on C3 equatorial; C7 on C8 equatorial; O9 on C8 axial; F11 on C10 equatorial; O14 on C13 equatorial  3.23

CN[C@@]12CNCC[C@]1(O)[C@@H](F)C[C@H](OCN)C2

conformer  shape                                                                                                                                                                ΔE (kcal/mol)
1          C1-N2-C3-C4 71°; C7-C8-O9-H29 82°; C12-C13-O14-C15 78°; C13-O14-C15-N16 177°; O14-C15-N16-H36 62°; hydrogen bond O9-H···N2 2.05 Å                                    0.00
2          C1-N2-C3-C4 174°; C7-C8-O9-H29 -64°; C12-C13-O14-C15 161°; C13-O14-C15-N16 -173°; O14-C15-N16-H36 57°                                                                0.17
3          C1-N2-C3-C4 73°; C7-C8-O9-H29 -56°; C12-C13-O14-C15 83°; C13-O14-C15-N16 178°; O14-C15-N16-H36 -58°; hydrogen bond N2-H···O9 2.15 Å                                  0.27
4          C1-N2-C3-C4 71°; C7-C8-O9-H29 81°; C12-C13-O14-C15 150°; C13-O14-C15-N16 -79°; O14-C15-N16-H36 66°; hydrogen bond O9-H···N2 2.07 Å                                   0.72
5          C1-N2-C3-C4 83°; C7-C8-O9-H29 113°; C12-C13-O14-C15 168°; C13-O14-C15-N16 106°; O14-C15-N16-H36 61°; hydrogen bond N2-H···N5 2.19 Å; hydrogen bond O9-H···N2 1.84 Å  2.28

NS(=O)(=O)CN[C@@H](O)OC(=O)c1nnn(C(=O)O)n1

conformer  shape                                                                                                                                                        ΔE (kcal/mol)
1          H20-N1-S2-O3 -7°; N1-S2-C5-N6 -38°; S2-C5-N6-C7 -69°; C5-N6-C7-O8 -45°; N6-C7-O8-H26 179°; hydrogen bond N1-H···N19 2.28 Å; hydrogen bond O8-H···O11 2.03 Å  0.00
2          H20-N1-S2-O3 145°; N1-S2-C5-N6 49°; S2-C5-N6-C7 73°; C5-N6-C7-O8 75°; N6-C7-O8-H26 45°                                                                       1.25
3          H20-N1-S2-O3 -18°; N1-S2-C5-N6 -47°; S2-C5-N6-C7 -58°; C5-N6-C7-O8 99°; N6-C7-O8-H26 -173°; hydrogen bond O8-H···O11 2.10 Å                                  1.68
4          H20-N1-S2-O3 -2°; N1-S2-C5-N6 54°; S2-C5-N6-C7 78°; C5-N6-C7-O8 -76°; N6-C7-O8-H26 52°; hydrogen bond O8-H···O4 1.85 Å                                       1.75
5          H20-N1-S2-O3 -44°; N1-S2-C5-N6 46°; S2-C5-N6-C7 75°; C5-N6-C7-O8 76°; N6-C7-O8-H26 -169°; hydrogen bond N1-H···O11 2.08 Å; hydrogen bond O18-H···N14 2.04 Å  2.47

FC/C=C/c1cccc(Br)c1

conformer  shape                             ΔE (kcal/mol)
1          F1-C2-C3-C4 0°; C3-C4-C5-C6 171°  0.00
2          F1-C2-C3-C4 121°; C3-C4-C5-C6 6°  0.08